# Geometry and vibrations (computed, isolated molecules, Å, at the energy minimum)

## C1OC[C@H]([C@H]2CO2)O1, C5H8O3

16
C1OC[C@H]([C@H]2CO2)O1
C 0.960 0.241 -1.295
H 0.953 0.200 -2.380
H 1.069 1.275 -0.958
C -1.223 0.624 -0.080
H -0.827 -1.033 -1.356
C -1.787 0.495 1.259
O 0.256 -1.247 0.360
H -1.514 -0.369 1.847
O 2.035 -0.551 -0.822
H -1.771 1.201 -0.820
C -0.284 -0.404 -0.648
O -0.702 1.399 0.998
C 1.627 -0.920 0.465
H -2.728 0.976 1.488
H 1.755 -0.087 1.163
H 2.180 -1.800 0.779

Harmonic vibrations (cm^-1): 68, 104, 221, 243, 307, 451, 622, 673, 742, 793, 877, 912, 965, 988, 1001, 1041, 1089, 1114, 1133, 1148, 1170, 1180, 1199, 1235, 1284, 1288, 1319, 1362, 1388, 1431, 1446, 1518, 1527, 1549, 3010, 3034, 3059, 3117, 3127, 3140, 3144, 3229
Zero-point energy: 83.3 kcal/mol
Entropy at 298.15 K (vibrations below 60 cm^-1 counted as 60): 351.1 J/(mol K)
Rotational constants (GHz): 4.545, 1.636, 1.499

## C1OC[C@H]([C@@H]2CO2)O1, C5H8O3

16
C1OC[C@H]([C@@H]2CO2)O1
C -2.491 -0.215 -0.336
C 0.060 0.113 -0.446
C 1.070 1.061 0.205
C -1.217 0.017 0.334
H -2.503 -0.342 -1.411
H 1.705 1.537 -0.547
H -0.162 0.399 -1.476
H 2.748 -0.808 -0.533
H 2.192 -1.809 0.857
H -1.104 -0.279 1.371
H -3.307 -0.668 0.210
H 0.608 1.816 0.834
O 1.837 0.188 1.019
O 0.721 -1.151 -0.416
O -2.125 1.097 0.110
C 1.968 -0.955 0.224

Harmonic vibrations (cm^-1): 66, 76, 187, 286, 316, 358, 490, 735, 764, 832, 866, 934, 960, 989, 998, 1036, 1082, 1105, 1128, 1157, 1173, 1187, 1205, 1233, 1275, 1287, 1304, 1332, 1363, 1426, 1477, 1517, 1537, 1553, 2989, 3028, 3067, 3118, 3136, 3142, 3146, 3215
Zero-point energy: 83.0 kcal/mol
Entropy at 298.15 K (vibrations below 60 cm^-1 counted as 60): 356.7 J/(mol K)
Rotational constants (GHz): 5.195, 1.420, 1.237

## C=C(C)[C@H]1COCO1, C6H10O2

18
C=C(C)[C@H]1COCO1
H 2.181 -0.148 -1.186
O -0.616 0.857 -1.138
H -1.550 -1.087 2.149
H 0.429 0.764 -2.913
C -0.243 0.152 -2.297
H 1.421 -1.350 -0.113
C 1.232 -0.528 -0.798
O 0.418 -1.001 -1.859
H 0.866 1.715 2.223
H -1.134 -0.129 -2.850
H -0.808 -1.753 0.685
C -1.222 -0.851 1.139
C 0.152 0.903 2.259
H -0.250 0.635 3.226
C -0.216 0.259 1.151
H 1.020 1.512 -0.053
C 0.406 0.616 -0.166
H -2.086 -0.566 0.542

Harmonic vibrations (cm^-1): 44, 76, 172, 207, 260, 309, 378, 489, 544, 723, 739, 768, 783, 923, 942, 976, 997, 1022, 1032, 1064, 1085, 1098, 1123, 1194, 1224, 1281, 1308, 1333, 1360, 1369, 1418, 1423, 1461, 1484, 1502, 1523, 1549, 1708, 2972, 3026, 3040, 3050, 3107, 3133, 3136, 3140, 3144, 3233
Zero-point energy: 97.0 kcal/mol
Entropy at 298.15 K (vibrations below 60 cm^-1 counted as 60): 370.5 J/(mol K)
Rotational constants (GHz): 4.026, 1.490, 1.466

## CC#C[C@H]1COCO1, C6H8O2

16
CC#C[C@H]1COCO1
H -0.385 -2.482 -1.034
H -1.377 0.926 -1.797
C -0.601 -1.419 -1.026
H 1.318 0.724 3.668
C -0.645 0.337 -2.364
H -0.438 0.854 3.547
C 0.501 1.098 3.054
C 0.553 0.516 1.717
H -0.580 0.670 -3.394
H -1.392 -1.200 -0.306
H 1.567 -1.118 -0.849
C 0.604 0.047 0.607
O -0.985 -1.021 -2.329
H 0.586 2.182 2.999
O 0.626 0.435 -1.765
C 0.647 -0.549 -0.728

Harmonic vibrations (cm^-1): 8, 32, 99, 141, 285, 299, 331, 454, 516, 676, 738, 785, 933, 973, 998, 1056, 1056, 1063, 1105, 1120, 1184, 1194, 1233, 1282, 1318, 1353, 1382, 1420, 1422, 1491, 1492, 1520, 1548, 2317, 2982, 3041, 3051, 3082, 3126, 3127, 3145, 3149
Zero-point energy: 82.2 kcal/mol
Entropy at 298.15 K (vibrations below 60 cm^-1 counted as 60): 380.9 J/(mol K)
Rotational constants (GHz): 5.638, 1.043, 0.982

## CC(=O)C[C@H]1COCO1, C6H10O3

19
CC(=O)C[C@H]1COCO1
H -2.192 -2.078 1.831
H -0.382 -1.808 -0.011
H -1.269 -1.036 2.898
C 0.166 0.058 -0.922
H -2.943 -0.596 2.477
C -2.022 -1.038 2.110
O -2.091 0.720 0.505
H 3.268 -0.055 -1.588
C -1.516 -0.263 0.923
C 0.691 1.457 -0.568
H 2.176 0.929 -2.629
H -0.656 0.120 -1.634
O 2.103 1.300 -0.609
H 0.367 2.195 -1.306
H 0.558 -0.760 1.023
H 0.406 1.790 0.425
C 2.289 0.407 -1.669
C -0.245 -0.764 0.280
O 1.291 -0.579 -1.536

Harmonic vibrations (cm^-1): 24, 43, 95, 104, 158, 281, 313, 350, 440, 476, 590, 720, 744, 839, 853, 893, 959, 976, 996, 1009, 1074, 1100, 1119, 1158, 1188, 1198, 1221, 1244, 1286, 1311, 1358, 1370, 1401, 1422, 1431, 1457, 1475, 1486, 1519, 1550, 1767, 2976, 3037, 3038, 3047, 3073, 3087, 3117, 3138, 3150, 3166
Zero-point energy: 99.8 kcal/mol
Entropy at 298.15 K (vibrations below 60 cm^-1 counted as 60): 401.9 J/(mol K)
Rotational constants (GHz): 4.051, 0.914, 0.845

## COC(=O)[C@H]1COCO1, C5H8O4

17
COC(=O)[C@H]1COCO1
C 0.649 0.153 -2.900
H -1.735 -0.283 0.254
H 0.463 1.696 0.651
C 0.206 0.642 0.709
C 0.613 -0.051 -0.576
H 0.400 0.909 -3.635
O 1.040 -1.170 -0.657
H -1.880 1.336 0.982
O 0.848 0.074 1.825
H -0.111 -1.747 1.860
H 1.699 -0.116 -2.965
O 0.371 0.748 -1.625
O -1.334 -0.141 2.281
C -0.099 -0.796 2.403
C -1.308 0.414 0.980
H 0.042 -0.737 -3.040
H 0.137 -0.932 3.453

Harmonic vibrations (cm^-1): 35, 64, 125, 150, 203, 269, 288, 349, 405, 686, 737, 743, 768, 870, 958, 976, 1008, 1043, 1083, 1119, 1142, 1186, 1199, 1217, 1231, 1246, 1272, 1310, 1366, 1392, 1426, 1480, 1497, 1508, 1523, 1550, 1816, 3016, 3031, 3069, 3113, 3145, 3152, 3158, 3185
Zero-point energy: 85.9 kcal/mol
Entropy at 298.15 K (vibrations below 60 cm^-1 counted as 60): 390.4 J/(mol K)
Rotational constants (GHz): 4.070, 1.041, 0.947